**Bond strengths of CC(C)(C)c1nccnc1S, calculated (isolated molecules, 298.15 K, ±0.02 eV)**

bond: radicals formed | bond dissociation enthalpy (eV)
- C-C: methyl radical, [CH3] + C[C](C)c1nccnc1S | 3.262
- C-S: CC(C)(C)c1[c]nccn1 + sulfanyl radical, [SH] | 3.478
- S-H: CC(C)(C)c1nccnc1[S] + hydrogen atom, [H] | 3.775
- C-C: tert-butyl radical, C[C](C)C + Sc1[c]nccn1 | 4.040
- C-H: [CH2]C(C)(C)c1nccnc1S + hydrogen atom, [H] | 4.334
- C-H: CC(C)(C)c1n[c]cnc1S + hydrogen atom, [H] | 4.671
- C-H: CC(C)(C)c1nc[c]nc1S + hydrogen atom, [H] | 4.690